**Heats of reaction (calculated, isolated molecules, 298.15 K, ±3 kJ/mol)**

reaction: type, reaction enthalpy (kJ/mol), ΔG (kJ/mol)
CCC(O)C(=O)OCSC + O (water) ⇌ CCC(O)C(=O)O + CSCO: hydrolysis of the C(=O)-O bond, 9.0, 1.9
CCC(O)C(=O)OCSC ⇌ CC=CC(=O)OCSC + O (water): loss of water, 37.3, -12.2
CCCOC(=O)C(O)C#N ⇌ CCCOC(=O)C(=O)C#N + [H][H] (hydrogen): loss of hydrogen from the alcohol, 113.9, 75.3
CCCOC(=O)C(O)C#N + O (water) ⇌ CCCOC(=O)C(O)C(N)=O: addition of water to the C≡N bond, -102.2, -51.9